Calculated reaction energies (gas phase, 298.15 K, ±3 kJ/mol)

reaction	type	ΔH (kJ/mol)	ΔG (kJ/mol)
C=C(C)CCCCl + ClCl = C=C(CCl)CCCCl + Cl	chlorination of a saturated carbon	-115	-112
CSC1CCCC(S)C1 + OO = CS(=O)C1CCCC(S)C1 + O	oxidation of the sulfur atom with hydrogen peroxide	-217	-210
N#CCNC(=O)OCN + C = CC#N + CNC(=O)OCN	exchange of groups with methane	-7	-13
C#Cc1ncc(S)cn1 + C = C#C + Cc1ncc(S)cn1	exchange of groups with methane	9	5
O=C(O)CN=CCO + CO = COC(=O)CN=CCO + O	esterification with methanol	-22	-16
Nc1coc(CO)n1 + O[N+](=O)[O-] = Nc1nc(CO)oc1[N+](=O)[O-] + O	nitration of the aromatic ring with nitric acid	-126	-119
[N-]=[N+]=CCCCCCl + ClCl = [N-]=[N+]=CC(Cl)CCCCl + Cl	chlorination of a saturated carbon	-132	-128
CNC1(C=O)CCSC1 + OO = CNC1(C=O)CCS(=O)C1 + O	oxidation of the sulfur atom with hydrogen peroxide	-221	-214
Sc1ncno1 + ClCl = Sc1nc(Cl)no1 + Cl	chlorination of the aromatic ring	-106	-104
CCC(C)OC(F)(F)F + ClCl = CC(Cl)C(C)OC(F)(F)F + Cl	chlorination of a saturated carbon	-123	-120
O=C1CC1F + ClCl = O=C1C(F)C1Cl + Cl	chlorination of a saturated carbon	-98	-97
C=C(C)C=CC(C)=O + [H][H] = C=C(C)C=CC(C)O	hydrogenation of the C=O bond	-50	-13